Distorted molecules: calculated positions (Å) and forces (eV/Å, ±0.009); atoms in the order of the SMILES, hydrogens last

## NC(=O)[C@H](CC=O)COC(F)(F)F

Energy above the relaxed shape: 3.96 eV

{"atoms": ["N", "C", "O", "C", "C", "C", "O", "C", "O", "C", "F", "F", "F", "H", "H", "H", "H", "H", "H", "H", "H"],
 "positions": [[0.48, -2.82, 0.49], [0.89, -1.64, 0.44], [2.01, -1.14, 0.93], [0.0, -0.43, 0.06], [0.1, -0.17, -1.44], [-0.73, -1.14, -2.28], [-1.32, -2.11, -1.86], [0.28, 0.73, 1.01], [-0.63, 1.77, 0.67], [-0.56, 3.02, 1.07], [-1.54, 3.63, 0.93], [-0.39, 2.97, 2.42], [0.6, 3.6, 0.65], [1.31, -3.55, 0.59], [-0.42, -3.01, -0.08], [-0.95, -0.82, 0.34], [-0.5, 0.69, -1.55], [0.99, -0.21, -1.73], [-0.81, -1.04, -3.27], [1.19, 1.2, 0.65], [0.17, 0.72, 2.04]],
 "forces": [[-0.83, -6.12, -1.45], [5.24, 9.12, 2.65], [-2.53, -3.23, -1.62], [-0.48, -2.82, 1.12], [-8.94, -1.19, 3.33], [0.92, -0.86, 3.55], [-0.47, -0.77, 1.14], [1.46, 2.13, -3.19], [-3.46, -0.24, -2.89], [9.8, -6.28, 3.97], [-8.47, 5.94, -3.38], [0.75, 0.18, 1.84], [-0.94, 0.54, -0.65], [-2.71, 1.7, -0.23], [2.21, -0.07, 1.2], [-1.43, 0.22, -0.44], [0.32, 1.86, -0.8], [7.85, 0.64, -2.84], [0.13, 1.36, -4.06], [1.1, -0.57, 0.86], [0.47, -1.54, 1.86]]}

Bond to hydrogen, length, relaxed length, force on H away from its neighbour:
N1–H14 1.11 1.00 -3.17
N1–H15 1.08 1.00 -2.46
C4–H16 1.06 1.09 1.08
C5–H17 1.05 1.09 1.42
C5–H18 0.94 1.10 8.31
C6–H19 1.00 1.10 4.15
C8–H20 1.09 1.09 0.39
C8–H21 1.04 1.09 1.81

## CON(F)C(=O)O

Energy above the relaxed shape: 0.14 eV

{"atoms": ["C", "O", "N", "F", "C", "O", "O", "H", "H", "H", "H"],
 "positions": [[-1.13, -1.42, 0.57], [0.1, -0.68, 0.53], [-0.03, 0.36, -0.31], [-0.52, 1.6, 0.62], [1.31, 0.72, -0.78], [2.03, -0.12, -1.21], [1.56, 2.02, -0.79], [-1.92, -0.81, 0.99], [-0.92, -2.27, 1.21], [-1.39, -1.75, -0.44], [0.85, 2.47, -0.31]],
 "forces": [[-0.16, -0.07, 0.09], [-0.02, 0.79, -0.5], [-0.5, 0.12, 1.04], [0.72, -1.12, -0.89], [0.15, 0.53, 0.24], [-0.11, -0.07, -0.01], [0.0, -0.2, -0.06], [0.04, 0.03, -0.01], [0.01, 0.0, 0.0], [0.02, 0.02, -0.01], [-0.15, -0.02, 0.11]]}

Bond to hydrogen, length, relaxed length, force on H away from its neighbour:
C1–H8 1.08 1.08 -0.02
C1–H9 1.08 1.08 0.00
C1–H10 1.09 1.09 0.00
O7–H11 0.97 0.97 0.16

## c1coc(-c2ccnc(-c3ccncc3)n2)c1

Energy above the relaxed shape: 2.12 eV

{"atoms": ["C", "C", "O", "C", "C", "C", "C", "N", "C", "C", "C", "C", "N", "C", "C", "N", "C", "H", "H", "H", "H", "H", "H", "H", "H", "H"],
 "positions": [[2.76, -2.85, -2.28], [3.74, -2.59, -1.4], [3.31, -1.71, -0.44], [2.09, -1.36, -0.72], [1.47, -0.4, 0.27], [2.22, 0.1, 1.35], [1.45, 0.96, 2.14], [0.23, 1.35, 1.81], [-0.37, 0.81, 0.83], [-1.82, 1.18, 0.44], [-2.49, 2.07, 1.29], [-3.83, 2.35, 0.97], [-4.46, 1.84, -0.1], [-3.77, 1.05, -0.82], [-2.54, 0.69, -0.65], [0.13, -0.11, 0.0], [1.56, -1.96, -1.85], [2.68, -3.49, -3.17], [4.73, -2.91, -1.3], [3.14, -0.12, 1.58], [1.94, 1.45, 3.0], [-1.99, 2.47, 2.2], [-4.44, 3.15, 1.58], [-4.36, 0.62, -1.67], [-2.05, -0.04, -1.21], [0.68, -1.89, -2.2]],
 "forces": [[-3.15, 1.35, -0.43], [-1.07, 0.21, -0.03], [2.53, -0.73, 0.05], [-3.81, 1.24, -0.17], [-0.74, -1.15, -1.92], [-6.38, 1.19, -1.29], [1.35, 0.79, 0.26], [0.45, 1.57, 3.02], [-2.69, -1.47, -3.78], [0.69, 1.06, 2.06], [0.08, -0.07, 0.33], [-1.16, 2.11, 1.11], [-1.07, 2.33, 2.53], [-4.16, -1.32, -3.74], [5.04, -1.12, 1.72], [3.02, -0.48, 0.74], [9.81, -1.7, 3.5], [0.59, 0.39, 0.8], [0.98, -0.4, 0.1], [4.7, -1.32, 0.86], [-0.62, -0.32, -0.42], [-0.55, -0.27, -0.94], [1.31, -1.83, -1.11], [0.71, 0.25, 0.58], [0.44, -0.81, -1.16], [-6.3, 0.52, -2.67]]}

Bond to hydrogen, length, relaxed length, force on H away from its neighbour:
C1–H18 1.10 1.08 -0.92
C2–H19 1.05 1.08 1.06
C6–H20 0.97 1.08 4.94
C7–H21 1.10 1.09 -0.74
C11–H22 1.11 1.08 -1.11
C12–H23 1.18 1.08 -2.50
C14–H24 1.12 1.08 -0.91
C15–H25 1.04 1.08 1.40
C17–H26 0.95 1.07 6.86

## C#CC#CCc1ccncc1

Energy above the relaxed shape: 0.40 eV

{"atoms": ["C", "C", "C", "C", "C", "C", "C", "C", "N", "C", "C", "H", "H", "H", "H", "H", "H", "H"],
 "positions": [[-4.45, -0.62, -2.23], [-3.39, -0.81, -1.63], [-2.2, -1.05, -1.05], [-1.13, -1.27, -0.48], [0.12, -1.53, 0.2], [0.89, -0.23, 0.44], [0.69, 0.48, 1.64], [1.35, 1.66, 1.85], [2.26, 2.19, 0.94], [2.41, 1.48, -0.23], [1.76, 0.29, -0.47], [-5.36, -0.39, -2.67], [0.76, -2.19, -0.39], [0.0, -2.08, 1.08], [0.02, 0.11, 2.41], [1.22, 2.24, 2.7], [3.12, 1.94, -0.91], [1.96, -0.22, -1.44]],
 "forces": [[2.47, -0.4, 1.44], [-2.36, 0.4, -1.49], [2.95, -0.58, 1.69], [-2.48, 0.25, -1.2], [1.52, 0.93, -1.61], [-1.05, -0.54, 1.69], [-0.55, -0.9, -0.31], [2.05, 0.58, -2.58], [-1.07, -1.51, -0.65], [-0.35, 1.22, 2.75], [0.98, -0.18, -2.28], [-1.04, 0.2, -0.54], [-0.17, 0.18, -0.29], [-0.55, -0.58, 1.75], [0.08, 0.01, -0.24], [-0.23, 0.73, 1.38], [0.1, -0.13, -0.36], [-0.29, 0.31, 0.85]]}

Bond to hydrogen, length, relaxed length, force on H away from its neighbour:
C1–H12 1.04 1.06 1.19
C5–H13 1.09 1.10 -0.05
C5–H14 1.04 1.08 1.84
C7–H15 1.09 1.08 -0.22
C8–H16 1.04 1.08 1.57
C10–H17 1.09 1.09 0.24
C11–H18 1.11 1.08 -0.93